Bonds broken and formed, calculated (isolated molecules, 298.15 K, bond dissociation enthalpies in kJ/mol, from a machine-learned potential, ±2 kJ/mol)

C=CC(C(C)C)S(C)=O + OO → CO + C=CC(C(C)O)S(C)=O: ΔH -212.2 kJ/mol
  broken: C-C in C=CC(C(C)C)S(C)=O 362.5, O-O in OO 209.5
  formed: C-O in CO 384.1, C-O in C=CC(C(C)O)S(C)=O 400.1

CSCC(=O)OC(C)CO + [H][H] → CO + CCOC(=O)CSC: ΔH -13.2 kJ/mol
  broken: C-C in CSCC(=O)OC(C)CO 362.9, H-H in [H][H] 435.4
  formed: C-H in CO 401.6, C-H in CCOC(=O)CSC 409.9